**Computed conformers (isolated molecules, atoms numbered as in the SMILES, hydrogens last, machine-learned potential, ±0.4 kJ/mol)**

O=S(=O)(c1cc2c([nH]1)CCC2)[C@@H]1SC[C@H](Cl)[C@@H]1CCO:

{"conformer": "1", "shape": "O1-S2-C4-C5 29°; O1-S2-C12-S13 -162°; C15-C17-C18-C19 148°; C17-C18-C19-O20 49°; C18-C19-O20-H38 55°; hydrogen bond O20-H···O1 1.90 Å", "delta_e_kj_per_mol": 0.00}
{"conformer": "2", "shape": "O1-S2-C4-C5 -162°; O1-S2-C12-S13 -172°; C15-C17-C18-C19 159°; C17-C18-C19-O20 58°; C18-C19-O20-H38 47°; hydrogen bond O20-H···O1 1.92 Å", "delta_e_kj_per_mol": 1.20}
{"conformer": "3", "shape": "O1-S2-C4-C5 162°; O1-S2-C12-S13 47°; C15-C17-C18-C19 114°; C17-C18-C19-O20 53°; C18-C19-O20-H38 40°; hydrogen bond O20-H···O3 2.10 Å", "delta_e_kj_per_mol": 6.05}
{"conformer": "4", "shape": "O1-S2-C4-C5 161°; O1-S2-C12-S13 67°; C15-C17-C18-C19 54°; C17-C18-C19-O20 53°; C18-C19-O20-H38 174°", "delta_e_kj_per_mol": 7.25}
{"conformer": "5", "shape": "O1-S2-C4-C5 -23°; O1-S2-C12-S13 168°; C15-C17-C18-C19 127°; C17-C18-C19-O20 79°; C18-C19-O20-H38 -50°; hydrogen bond O20-H···O1 1.95 Å", "delta_e_kj_per_mol": 8.73}

O=S(=O)(c1cc2c(nn1)CCS2)c1cn[nH]n1:

{"conformer": "1", "shape": "O1-S2-C4-C5 118°; O1-S2-C13-C14 9°", "delta_e_kj_per_mol": 0.00}
{"conformer": "2", "shape": "O1-S2-C4-C5 -13°; O1-S2-C13-C14 140°", "delta_e_kj_per_mol": 0.15}

O=S(=O)(c1cc2ccccc2[nH]1)c1ccno1:

{"conformer": "1", "shape": "O1-S2-C4-C5 -24°; O1-S2-C13-C14 1°", "delta_e_kj_per_mol": 0.00}
{"conformer": "2", "shape": "O1-S2-C4-C5 163°; O1-S2-C13-C14 1°", "delta_e_kj_per_mol": 1.83}